**Reaction enthalpies from bond strengths, computed (isolated molecules, 298.15 K, bond dissociation enthalpies in kJ/mol, machine-learned potential, ±2 kJ/mol)**

CSc1ccnc(C(N)=O)c1 + N -> NC(N)=O + CSc1ccncc1; broken C-C in CSc1ccnc(C(N)=O)c1 420, N-H in N 449; formed C-N in NC(N)=O 406, C-H in CSc1ccncc1 447; ΔH 869 - 853 = 16 kJ/mol

NCc1cccc2ccc(Cl)cc12 + CCl -> C + NCc1cccc2c(Cl)cc(Cl)cc12; broken H-C in NCc1cccc2ccc(Cl)cc12 473, C-Cl in CCl 350; formed H-C in C 438, C-Cl in NCc1cccc2c(Cl)cc(Cl)cc12 404; ΔH 823 - 842 = -19 kJ/mol

CN(C)CC=NO + N -> CN(C)N + CC=NO; broken N-C in CN(C)CC=NO 271, N-H in N 449; formed N-N in CN(C)N 261, C-H in CC=NO 367; ΔH 720 - 628 = 92 kJ/mol